# Calculated bond strengths (gas phase, 298.15 K, ±1.7 kJ/mol)

## C=CC=S

bond  radicals formed                  bond dissociation enthalpy (kJ/mol)
C-H   [CH]=CC=S + [H] (hydrogen atom)  469
C-C   [CH]=C (vinyl radical) + [CH]=S  419
C-H   C=[C]C=S + [H] (hydrogen atom)   396
C-H   C=C[C]=S + [H] (hydrogen atom)   374

## C=CCC=S

bond  radicals formed                    bond dissociation enthalpy (kJ/mol)
C-H   [CH]=CCC=S + [H] (hydrogen atom)   466
C-H   C=[C]CC=S + [H] (hydrogen atom)    452
C-H   C=CC[C]=S + [H] (hydrogen atom)    382
C-C   [CH]=C (vinyl radical) + [CH2]C=S  336
C-H   C=C[CH]C=S + [H] (hydrogen atom)   297
C-C   [CH2]C=C (allyl radical) + [CH]=S  292

## CC(=O)C=S

bond  radicals formed                      bond dissociation enthalpy (kJ/mol)
C-H   [CH2]C(=O)C=S + [H] (hydrogen atom)  400
C-H   CC(=O)[C]=S + [H] (hydrogen atom)    369
C-C   C[C]=O (acetyl radical) + [CH]=S     318
C-C   [CH3] (methyl radical) + O=[C]C=S    273

## CC(C)C=S

bond  radicals formed                      bond dissociation enthalpy (kJ/mol)
C-H   [CH2]C(C)C=S + [H] (hydrogen atom)   424
C-H   CC(C)[C]=S + [H] (hydrogen atom)     383
C-C   C[CH]C (isopropyl radical) + [CH]=S  350
C-H   C[C](C)C=S + [H] (hydrogen atom)     312
C-C   [CH3] (methyl radical) + C[CH]C=S    282

## CC=S

bond  radicals formed                  bond dissociation enthalpy (kJ/mol)
C-H   C[C]=S + [H] (hydrogen atom)     383
C-C   [CH3] (methyl radical) + [CH]=S  359
C-H   [CH2]C=S + [H] (hydrogen atom)   345

## CCC=S

bond  radicals formed                    bond dissociation enthalpy (kJ/mol)
C-H   [CH2]CC=S + [H] (hydrogen atom)    425
C-H   CC[C]=S + [H] (hydrogen atom)      380
C-C   [CH2]C (ethyl radical) + [CH]=S    353
C-H   C[CH]C=S + [H] (hydrogen atom)     325
C-C   [CH3] (methyl radical) + [CH2]C=S  293

## COCC=S

bond  radicals formed                    bond dissociation enthalpy (kJ/mol)
C-H   [CH2]OCC=S + [H] (hydrogen atom)   403
C-H   COC[C]=S + [H] (hydrogen atom)     379
C-O   [CH3] (methyl radical) + [O]CC=S   350
C-C   [CH2]OC + [CH]=S                   335
C-H   CO[CH]C=S + [H] (hydrogen atom)    291
C-O   C[O] (methoxy radical) + [CH2]C=S  268

## CP(C)C=S

bond  radicals formed                     bond dissociation enthalpy (kJ/mol)
C-H   [CH2]P(C)C=S + [H] (hydrogen atom)  410
C-H   CP(C)[C]=S + [H] (hydrogen atom)    359
C-P   [CH3] (methyl radical) + C[P]C=S    293
C-P   C[P]C + [CH]=S                      291